**Proton affinities, computed (isolated molecules, 298.15 K, ±0.6 kcal/mol)**

CSCNC(=O)c1cccc(Br)c1:

| ion formed | atom | proton affinity (kcal/mol) |
| --- | --- | --- |
| CSCNC(=[OH+])c1cccc(Br)c1 | O | 212.7 |
| C[SH+]CNC(=O)c1cccc(Br)c1 | S | 203.7 |

CN(C)COP(=O)(O)OP(=O)(O)O:

| ion formed | atom | proton affinity (kcal/mol) |
| --- | --- | --- |
| C[NH+](C)COP(=O)(O)OP(=O)(O)O | N | 228.8 |

CCCC=Cc1cccc(CN)c1:

| ion formed | atom | proton affinity (kcal/mol) |
| --- | --- | --- |
| CCCC=Cc1cccc(C[NH3+])c1 | N | 222.9 |

CCCOc1cccc(OC(C)=O)c1:

| ion formed | atom | proton affinity (kcal/mol) |
| --- | --- | --- |
| CCCOc1cccc(OC(C)=[OH+])c1 | O | 203.7 |
| CCC[OH+]c1cccc(OC(C)=O)c1 | O | 194.1 |
| CCCOc1cccc([OH+]C(C)=O)c1 | O | 184.7 |